Calculated electron affinities of radicals (isolated molecules, 298.15 K, from a machine-learned potential, ±0.5 kcal/mol)

radical	anion	electron affinity (kcal/mol)
CC#CCOC(=S)C[CH]C#N	CC#CCOC(=S)C[CH-]C#N	46.1
[CH2]C(=O)CCC(=S)OCC#N	[CH2-]C(=O)CCC(=S)OCC#N	55.8
CC(=O)[CH]CC(=S)OCC#N	CC(=O)[CH-]CC(=S)OCC#N	58.8
CC(=O)CCC(=S)O[CH]C#N	CC(=O)CCC(=S)O[CH-]C#N	52.4
[CH2]C(=O)CCOC(=S)C[Si](C)(C)C	[CH2-]C(=O)CCOC(=S)C[Si](C)(C)C	53.2
CC(=O)[CH]COC(=S)C[Si](C)(C)C	CC(=O)[CH-]COC(=S)C[Si](C)(C)C	57.7
[CH2]C(=O)CCOC(C)=S	[CH2-]C(=O)CCOC(C)=S	49.8
[CH2]C(=O)NCC(=S)OCc1ccc(C)cc1	[CH2-]C(=O)NCC(=S)OCc1ccc(C)cc1	44.6
CC(=O)[N]CC(=S)OCc1ccc(C)cc1	CC(=O)[N-]CC(=S)OCc1ccc(C)cc1	70.4